Reaction thermochemistry (computed, gas phase, 298.15 K, machine-learned potential, ±0.7 kcal/mol):

reaction	type	reaction enthalpy (kcal/mol)
Cc1cc(=O)[nH]c(=O)[nH]1 + chlorine (ClCl) ⇌ Cc1[nH]c(=O)[nH]c(=O)c1Cl + hydrogen chloride (Cl)	chlorination of the aromatic ring	-24.4
Cc1cc(=O)[nH]c(=O)[nH]1 + nitric acid (O[N+](=O)[O-]) ⇌ Cc1[nH]c(=O)[nH]c(=O)c1[N+](=O)[O-] + water (O)	nitration of the aromatic ring with nitric acid	-19.7
Cc1ccc(-c2cc(=O)[nH]c(=O)[nH]2)cc1 + nitric acid (O[N+](=O)[O-]) ⇌ Cc1ccc(-c2cc(=O)[nH]c(=O)[nH]2)cc1[N+](=O)[O-] + water (O)	nitration of the aromatic ring with nitric acid	-26.6
Cc1ccc(-c2cc(=O)[nH]c(=O)[nH]2)cc1 + nitric acid (O[N+](=O)[O-]) ⇌ Cc1ccc(-c2[nH]c(=O)[nH]c(=O)c2[N+](=O)[O-])cc1 + water (O)	nitration of the aromatic ring with nitric acid	-19.8
N#CCc1cc(=O)[nH]c(=O)[nH]1 + methane (C) ⇌ hydrogen cyanide (C#N) + CCc1cc(=O)[nH]c(=O)[nH]1	exchange of groups with methane	4.3
N#CCc1cc(=O)[nH]c(=O)[nH]1 + methane (C) ⇌ acetonitrile (CC#N) + Cc1cc(=O)[nH]c(=O)[nH]1	exchange of groups with methane	-4.0